Conformers (calculated, gas phase, atoms numbered as in the SMILES, hydrogens last, machine-learned potential, ±0.4 kJ/mol):

C#CC[C@@H](C)C#Cc1nc(O[C@@](S)(NC(C)=O)OCC)ncc1Br:

conformer: shape | ΔE (kJ/mol)
1: C2-C3-C4-C5 62°; N9-C10-O11-C12 41°; C10-O11-C12-S13 171°; O11-C12-S13-H32 170°; O11-C12-N14-C15 -172°; hydrogen bond N14-H···N9 2.04 Å | 0.00
2: C2-C3-C4-C5 -62°; N9-C10-O11-C12 -32°; C10-O11-C12-S13 79°; O11-C12-S13-H32 -56°; O11-C12-N14-C15 57° | 4.55
3: C2-C3-C4-C5 63°; N9-C10-O11-C12 144°; C10-O11-C12-S13 -58°; O11-C12-S13-H32 176°; O11-C12-N14-C15 180°; hydrogen bond N14-H···N21 2.00 Å | 6.68
4: C2-C3-C4-C5 175°; N9-C10-O11-C12 154°; C10-O11-C12-S13 -54°; O11-C12-S13-H32 -73°; O11-C12-N14-C15 165°; hydrogen bond N14-H···N21 2.02 Å | 8.60
5: C2-C3-C4-C5 -60°; N9-C10-O11-C12 -168°; C10-O11-C12-S13 175°; O11-C12-S13-H32 79°; O11-C12-N14-C15 -66°; hydrogen bond N14-H···N21 2.21 Å | 12.31

C#CC[C@@H](C)C#Cc1nc(O[C@](S)(NC(C)=O)OCC)ncc1Br:

1: C2-C3-C4-C5 -61°; N9-C10-O11-C12 -178°; C10-O11-C12-S13 177°; O11-C12-S13-H32 -60°; O11-C12-N14-C15 58° | 0.00
2: C2-C3-C4-C5 -65°; N9-C10-O11-C12 -9°; C10-O11-C12-S13 75°; O11-C12-S13-H32 -57°; O11-C12-N14-C15 -44° | 0.20
3: C2-C3-C4-C5 176°; N9-C10-O11-C12 -168°; C10-O11-C12-S13 62°; O11-C12-S13-H32 -81°; O11-C12-N14-C15 -174°; hydrogen bond N14-H···N21 2.15 Å | 3.06
4: C2-C3-C4-C5 62°; N9-C10-O11-C12 -142°; C10-O11-C12-S13 50°; O11-C12-S13-H32 52°; O11-C12-N14-C15 -169°; hydrogen bond N14-H···N21 2.09 Å | 5.58
5: C2-C3-C4-C5 174°; N9-C10-O11-C12 163°; C10-O11-C12-S13 74°; O11-C12-S13-H32 -63°; O11-C12-N14-C15 -49° | 5.64

C[C@@H](O[N+](=O)[O-])c1ccc([N+](=O)[O-])cc1:

1: C1-C2-O3-N4 -169°; C2-O3-N4-O5 8°; C1-C2-C7-C8 98°; C9-C10-N11-O12 179° | 0.00
2: C1-C2-O3-N4 -77°; C2-O3-N4-O5 -6°; C1-C2-C7-C8 107°; C9-C10-N11-O12 180° | 5.68
3: C1-C2-O3-N4 -79°; C2-O3-N4-O5 175°; C1-C2-C7-C8 176°; C9-C10-N11-O12 2° | 8.69
4: C1-C2-O3-N4 71°; C2-O3-N4-O5 177°; C1-C2-C7-C8 -177°; C9-C10-N11-O12 178° | 13.08

CC(=O)NN1CCN(C)CC1:

1: C1-C2-N4-N5 0°; C2-N4-N5-C6 119°; N4 on N5 equatorial; C9 on N8 equatorial | 0.00
2: C1-C2-N4-N5 -176°; C2-N4-N5-C6 -65°; N4 on N5 equatorial; C9 on N8 equatorial | 4.23
3: C1-C2-N4-N5 173°; C2-N4-N5-C6 153°; N4 on N5 equatorial; C9 on N8 equatorial | 9.67
4: C1-C2-N4-N5 -1°; C2-N4-N5-C6 120°; N4 on N5 equatorial; C9 on N8 axial | 14.38
5: C1-C2-N4-N5 178°; C2-N4-N5-C6 -62°; N4 on N5 equatorial; C9 on N8 axial | 14.58

C=C[C@@H](CF)S/C=C/C:

1: C1-C2-C3-C4 -7°; C2-C3-C4-F5 -62°; C2-C3-S6-C7 -60°; C3-S6-C7-C8 -138° | 0.00
2: C1-C2-C3-C4 128°; C2-C3-C4-F5 -62°; C2-C3-S6-C7 64°; C3-S6-C7-C8 138° | 2.07
3: C1-C2-C3-C4 -2°; C2-C3-C4-F5 -67°; C2-C3-S6-C7 159°; C3-S6-C7-C8 136° | 2.33
4: C1-C2-C3-C4 -4°; C2-C3-C4-F5 -66°; C2-C3-S6-C7 154°; C3-S6-C7-C8 -134° | 5.97

C=C[C@@H](CF)S/C=C\C:

1: C1-C2-C3-C4 -6°; C2-C3-C4-F5 -62°; C2-C3-S6-C7 -60°; C3-S6-C7-C8 -151° | 0.00
2: C1-C2-C3-C4 126°; C2-C3-C4-F5 -62°; C2-C3-S6-C7 65°; C3-S6-C7-C8 154° | 1.95
3: C1-C2-C3-C4 0°; C2-C3-C4-F5 -66°; C2-C3-S6-C7 162°; C3-S6-C7-C8 152° | 2.34
4: C1-C2-C3-C4 -131°; C2-C3-C4-F5 -62°; C2-C3-S6-C7 163°; C3-S6-C7-C8 150° | 3.05
5: C1-C2-C3-C4 -11°; C2-C3-C4-F5 -171°; C2-C3-S6-C7 -62°; C3-S6-C7-C8 -147° | 4.40